Computed bonds broken and formed (gas phase, 298.15 K, bond dissociation enthalpies in kJ/mol, machine-learned potential, ±2 kJ/mol):

COCc1cccc(P(C)(C)=O)c1 + CCl → COC + CP(C)(=O)c1cccc(CCl)c1; broken O-C in COCc1cccc(P(C)(C)=O)c1 305.7, C-Cl in CCl 349.7; formed O-C in COC 349.5, C-Cl in CP(C)(=O)c1cccc(CCl)c1 298.8; ΔH 655.4 - 648.3 = 7.1 kJ/mol

CCC#CCC + F → CCC#CCCF + [H][H]; broken C-H in CCC#CCC 427.7, F-H in F 570.3; formed C-F in CCC#CCCF 475.9, H-H in [H][H] 435.4; ΔH 998.0 - 911.3 = 86.7 kJ/mol

C#Cc1ccc2c(Br)c[nH]c2c1 + Br → Brc1ccc2c(Br)c[nH]c2c1 + C#C; broken C-C in C#Cc1ccc2c(Br)c[nH]c2c1 587.1, Br-H in Br 364.7; formed C-Br in Brc1ccc2c(Br)c[nH]c2c1 344.5, C-H in C#C 557.2; ΔH 951.8 - 901.7 = 50.1 kJ/mol